## Geometry, calculated (gas phase, Å, at the energy minimum)

16
C6H8FN
H 1.915 1.095 0.158
H 0.413 -1.461 0.858
C 1.315 -0.892 0.638
H -2.849 -1.248 -0.888
H -1.920 0.602 0.385
C -1.363 0.176 -0.443
H 2.038 -1.011 1.442
C -1.878 -0.841 -1.130
C 0.988 0.578 0.410
F 1.872 -1.397 -0.522
N 0.072 1.574 2.656
H 0.401 0.334 -1.631
C 0.489 1.147 1.665
C -0.024 0.780 -0.733
H -1.341 -1.288 -1.956
H -0.127 1.852 -0.908
SMILES: C=CC[C@@H](C#N)CF